# Calculated bond dissociation enthalpies (isolated molecules, 298.15 K, some bonds left out, from a machine-learned potential, ±3 kJ/mol)

## COC(=O)c1ccc(NC(=O)C2CCCNC2)cc1

bond: radicals formed; bond dissociation enthalpy (kJ/mol)
C-H: COC(=O)c1[c]cc(NC(=O)C2CCCNC2)cc1 + hydrogen atom ([H]); 476.1
C-H: COC(=O)c1c[c]c(NC(=O)C2CCCNC2)cc1 + hydrogen atom ([H]); 473.4
C-N: COC(=O)c1cc[c]cc1 + [NH]C(=O)C1CCCNC1; 460.7
C-C: CO[C]=O + O=C(Nc1cc[c]cc1)C1CCCNC1; 453.3
C-O: methoxy radical (C[O]) + O=[C]c1ccc(NC(=O)C2CCCNC2)cc1; 419.3
C-H: COC(=O)c1ccc(NC(=O)C2C[CH]CNC2)cc1 + hydrogen atom ([H]); 416.0
C-H: COC(=O)c1ccc(NC(=O)C2[CH]CCNC2)cc1 + hydrogen atom ([H]); 409.0
N-H: COC(=O)c1ccc([N]C(=O)C2CCCNC2)cc1 + hydrogen atom ([H]); 396.9
N-H: COC(=O)c1ccc(NC(=O)C2CCC[N]C2)cc1 + hydrogen atom ([H]); 395.9
C-H: COC(=O)c1ccc(NC(=O)[C]2CCCNC2)cc1 + hydrogen atom ([H]); 387.4
C-H: COC(=O)c1ccc(NC(=O)C2CC[CH]NC2)cc1 + hydrogen atom ([H]); 382.4
C-C: COC(=O)c1ccc(N[C]=O)cc1 + [CH]1CCCNC1; 365.6
C-O: methyl radical ([CH3]) + [O]C(=O)c1ccc(NC(=O)C2CCCNC2)cc1; 361.5
C-N: COC(=O)c1ccc([NH])cc1 + O=[C]C1CCCNC1; 348.2

## COC(=O)c1ccc(NC(=O)c2ncon2)cc1C(F)(F)F

C-H: COC(=O)c1ccc(NC(=O)c2n[c]on2)cc1C(F)(F)F + hydrogen atom ([H]); 501.6
C-F: COC(=O)c1ccc(NC(=O)c2ncon2)cc1[C](F)F + fluorine atom ([F]); 500.2
C-N: COC(=O)c1cc[c]cc1C(F)(F)F + [NH]C(=O)c1ncon1; 482.2
C-H: COC(=O)c1ccc(NC(=O)c2ncon2)[c]c1C(F)(F)F + hydrogen atom ([H]); 479.2
C-H: COC(=O)c1c[c]c(NC(=O)c2ncon2)cc1C(F)(F)F + hydrogen atom ([H]); 478.6
C-H: COC(=O)c1[c]cc(NC(=O)c2ncon2)cc1C(F)(F)F + hydrogen atom ([H]); 478.2
C-C: COC(=O)c1ccc(N[C]=O)cc1C(F)(F)F + [c]1ncon1; 443.9
C-C: COC(=O)c1[c]cc(NC(=O)c2ncon2)cc1 + F[C](F)F; 439.8
C-C: CO[C]=O + O=C(Nc1cc[c]c(C(F)(F)F)c1)c1ncon1; 436.7
N-H: COC(=O)c1ccc([N]C(=O)c2ncon2)cc1C(F)(F)F + hydrogen atom ([H]); 426.3
C-H: [CH2]OC(=O)c1ccc(NC(=O)c2ncon2)cc1C(F)(F)F + hydrogen atom ([H]); 417.1
C-O: methoxy radical (C[O]) + O=[C]c1ccc(NC(=O)c2ncon2)cc1C(F)(F)F; 411.9
C-N: COC(=O)c1ccc([NH])cc1C(F)(F)F + O=[C]c1ncon1; 375.3
C-O: methyl radical ([CH3]) + [O]C(=O)c1ccc(NC(=O)c2ncon2)cc1C(F)(F)F; 367.9

## COC(=O)c1ccc(OC)cc1NC(C)=O

C-N: COC(=O)c1[c]cc(OC)cc1 + CC([NH])=O; 482.7
C-H: COC(=O)c1c[c]c(OC)cc1NC(C)=O + hydrogen atom ([H]); 481.0
C-C: CO[C]=O + COc1cc[c]c(NC(C)=O)c1; 477.9
C-H: COC(=O)c1[c]cc(OC)cc1NC(C)=O + hydrogen atom ([H]); 473.9
C-H: COC(=O)c1ccc(OC)[c]c1NC(C)=O + hydrogen atom ([H]); 468.6
N-H: COC(=O)c1ccc(OC)cc1[N]C(C)=O + hydrogen atom ([H]); 444.2
C-O: COC(=O)c1cc[c]cc1NC(C)=O + methoxy radical (C[O]); 436.6
C-O: methoxy radical (C[O]) + COc1ccc([C]=O)c(NC(C)=O)c1; 419.5
C-H: [CH2]OC(=O)c1ccc(OC)cc1NC(C)=O + hydrogen atom ([H]); 415.5
C-H: [CH2]Oc1ccc(C(=O)OC)c(NC(C)=O)c1 + hydrogen atom ([H]); 412.6
C-H: [CH2]C(=O)Nc1cc(OC)ccc1C(=O)OC + hydrogen atom ([H]); 408.8
C-O: methyl radical ([CH3]) + COc1ccc(C([O])=O)c(NC(C)=O)c1; 372.6
C-C: COC(=O)c1ccc(OC)cc1N[C]=O + methyl radical ([CH3]); 371.8
C-N: COC(=O)c1ccc(OC)cc1[NH] + acetyl radical (C[C]=O); 370.7
C-O: COC(=O)c1ccc([O])cc1NC(C)=O + methyl radical ([CH3]); 292.8

## COC(=O)c1cccc(C#CC2(NN)CCC(C(C)C)CC2)n1

C-C: COC(=O)c1ccc[c]n1 + [C]#CC1(NN)CCC(C(C)C)CC1; 553.6
C-C: [C]#Cc1cccc(C(=O)OC)n1 + CC(C)C1CC[C](NN)CC1; 500.7
C-H: COC(=O)c1[c]ccc(C#CC2(NN)CCC(C(C)C)CC2)n1 + hydrogen atom ([H]); 482.1
C-H: COC(=O)c1cc[c]c(C#CC2(NN)CCC(C(C)C)CC2)n1 + hydrogen atom ([H]); 476.9
C-H: COC(=O)c1c[c]cc(C#CC2(NN)CCC(C(C)C)CC2)n1 + hydrogen atom ([H]); 470.7
C-H: [CH2]C(C)C1CCC(C#Cc2cccc(C(=O)OC)n2)(NN)CC1 + hydrogen atom ([H]); 423.1
C-O: methoxy radical (C[O]) + CC(C)C1CCC(C#Cc2cccc([C]=O)n2)(NN)CC1; 421.5
C-C: CO[C]=O + CC(C)C1CCC(C#Cc2ccc[c]n2)(NN)CC1; 418.8
C-H: COC(=O)c1cccc(C#CC2(NN)[CH]CC(C(C)C)CC2)n1 + hydrogen atom ([H]); 417.6
C-H: [CH2]OC(=O)c1cccc(C#CC2(NN)CCC(C(C)C)CC2)n1 + hydrogen atom ([H]); 414.7
C-H: COC(=O)c1cccc(C#CC2(NN)C[CH]C(C(C)C)CC2)n1 + hydrogen atom ([H]); 413.3
C-H: COC(=O)c1cccc(C#CC2(NN)CC[C](C(C)C)CC2)n1 + hydrogen atom ([H]); 405.3
C-H: COC(=O)c1cccc(C#CC2(NN)CCC([C](C)C)CC2)n1 + hydrogen atom ([H]); 402.7
C-O: methyl radical ([CH3]) + CC(C)C1CCC(C#Cc2cccc(C([O])=O)n2)(NN)CC1; 370.5
C-C: C[CH]C1CCC(C#Cc2cccc(C(=O)OC)n2)(NN)CC1 + methyl radical ([CH3]); 364.8
C-C: COC(=O)c1cccc(C#CC2(NN)CC[CH]CC2)n1 + isopropyl radical (C[CH]C); 357.0
N-H: COC(=O)c1cccc(C#CC2(N[NH])CCC(C(C)C)CC2)n1 + hydrogen atom ([H]); 349.5
N-H: COC(=O)c1cccc(C#CC2([N]N)CCC(C(C)C)CC2)n1 + hydrogen atom ([H]); 333.9
N-N: COC(=O)c1cccc(C#CC2([NH])CCC(C(C)C)CC2)n1 + amino radical ([NH2]); 280.9
C-N: COC(=O)c1cccc(C#C[C]2CCC(C(C)C)CC2)n1 + [NH]N; 227.1

## COC(=O)c1cccc(CBr)c1

C-H: COC(=O)c1[c]c(CBr)ccc1 + hydrogen atom ([H]); 477.7
C-H: COC(=O)c1[c]ccc(CBr)c1 + hydrogen atom ([H]); 477.2
C-H: COC(=O)c1cc[c]c(CBr)c1 + hydrogen atom ([H]); 474.0
C-H: COC(=O)c1c[c]cc(CBr)c1 + hydrogen atom ([H]); 473.5
C-C: CO[C]=O + BrCc1c[c]ccc1; 450.9
C-C: COC(=O)c1c[c]ccc1 + [CH2]Br; 429.2
C-O: methoxy radical (C[O]) + O=[C]c1cccc(CBr)c1; 422.1
C-H: [CH2]OC(=O)c1cccc(CBr)c1 + hydrogen atom ([H]); 415.4
C-H: COC(=O)c1cccc([CH]Br)c1 + hydrogen atom ([H]); 369.3
C-O: methyl radical ([CH3]) + [O]C(=O)c1cccc(CBr)c1; 368.1
C-Br: [CH2]c1cccc(C(=O)OC)c1 + bromine atom ([Br]); 244.8

## COC(=O)c1cccc(CCO)c1C#CCl

C-C: COC(=O)c1[c]c(CCO)ccc1 + [C]#CCl; 573.2
C-H: COC(=O)c1[c]ccc(CCO)c1C#CCl + hydrogen atom ([H]); 475.6
C-H: COC(=O)c1c[c]cc(CCO)c1C#CCl + hydrogen atom ([H]); 473.6
C-H: COC(=O)c1cc[c]c(CCO)c1C#CCl + hydrogen atom ([H]); 472.8
C-Cl: [C]#Cc1c(CCO)cccc1C(=O)OC + chlorine atom ([Cl]); 451.0
C-C: COC(=O)c1ccc[c]c1C#CCl + [CH2]CO; 443.5
O-H: COC(=O)c1cccc(CC[O])c1C#CCl + hydrogen atom ([H]); 441.4
C-C: CO[C]=O + OCCc1ccc[c]c1C#CCl; 438.9
C-H: [CH2]OC(=O)c1cccc(CCO)c1C#CCl + hydrogen atom ([H]); 415.1
C-O: methoxy radical (C[O]) + O=[C]c1cccc(CCO)c1C#CCl; 411.3
C-H: COC(=O)c1cccc(C[CH]O)c1C#CCl + hydrogen atom ([H]); 401.7
C-O: [CH2]Cc1cccc(C(=O)OC)c1C#CCl + hydroxyl radical ([OH]); 400.2
C-H: COC(=O)c1cccc([CH]CO)c1C#CCl + hydrogen atom ([H]); 376.5
C-O: methyl radical ([CH3]) + [O]C(=O)c1cccc(CCO)c1C#CCl; 358.3
C-C: [CH2]c1cccc(C(=O)OC)c1C#CCl + [CH2]O; 316.0